Enthalpies of isomers (calculated, isolated molecules, 298.15 K)

C8H10 (±0.008 eV)

| isomer | ΔH relative to the lowest isomer listed (eV) |
| --- | --- |
| C#C/C=C\C=C\CC | 0.000 |
| C#C/C=C/C=C/CC | 0.008 |
| C#C/C=C\C=C/CC | 0.062 |
| C#C/C=C/C=C\CC | 0.063 |

C10H13Cl (±0.009 eV)

| isomer | ΔH relative to the lowest isomer listed (eV) |
| --- | --- |
| C#C[C@H](C=C)C[C@@H](C=C)CCl | 0.000 |
| C#C[C@H](C=C)C[C@H](C=C)CCl | 0.014 |

C15H20FN (±0.012 eV)

| isomer | ΔH relative to the lowest isomer listed (eV) |
| --- | --- |
| C=C[C@@H](C[C@@H](C=C)N(C)C)c1ccc(F)cc1 | 0.000 |
| C=C[C@H](C[C@@H](C=C)N(C)C)c1ccc(F)cc1 | 0.011 |

C14H16N2O (±0.03 eV)

| isomer | ΔH relative to the lowest isomer listed (eV) |
| --- | --- |
| CCOc1cccc(N(C)c2ccccn2)c1 | 0.000 |
| CC(C)(C)c1cccc(/N=N/c2ccoc2)c1 | 1.255 |
| O/N=C/[C@H]1CCCC[C@@H]1C#Cc1ccncc1 | 2.494 |